Bonds broken and formed (calculated, gas phase, 298.15 K, bond dissociation enthalpies in kJ/mol, ±2 kJ/mol):

NC(=O)c1nc2ccc(N)cc2[nH]1 + hydrogen chloride (Cl) -> NC(=O)c1nc2c(Cl)cc(N)cc2[nH]1 + hydrogen ([H][H])
Broken: C-H in NC(=O)c1nc2ccc(N)cc2[nH]1 478.9, Cl-H in hydrogen chloride (Cl) 431.1
Formed: C-Cl in NC(=O)c1nc2c(Cl)cc(N)cc2[nH]1 408.5, H-H in hydrogen ([H][H]) 435.4
ΔH = 910.0 - 843.9 = 66.1 kJ/mol